## Computed electron affinities of radicals (isolated molecules, 298.15 K, ±0.02 eV)

radical: anion | electron affinity (eV)
- [O]CCOC1CCC1: [O-]CCOC1CCC1 | 2.043